**Electron affinities of radicals (computed, gas phase, 298.15 K, from a machine-learned potential, ±0.4 kcal/mol)**

radical: anion | electron affinity (kcal/mol)
COC(=O)[C](O)O: COC(=O)[C-](O)O | 18.8
COC(=O)C([O])O: COC(=O)C([O-])O | 63.9